Bond lengths and angles, calculated (gas phase, atoms numbered as in the SMILES, hydrogens last)

CSc1ccc([Si](C)(C)C)c2snnc12:

| bond | length (Å) |
| --- | --- |
| C1-S2 | 1.806 |
| S2-C3 | 1.757 |
| C3:C4 | 1.384 |
| C4:C5 | 1.406 |
| C5:C6 | 1.390 |
| C6-Si7 | 1.879 |
| Si7-C8 | 1.865 |
| Si7-C9 | 1.867 |
| Si7-C10 | 1.867 |
| C6:C11 | 1.412 |
| C11:S12 | 1.712 |
| S12:N13 | 1.709 |
| N13:N14 | 1.271 |
| N14:C15 | 1.380 |
| C15:C3 | 1.412 |
| C15:C11 | 1.405 |

| angle | value (degrees) |
| --- | --- |
| C1-S2-C3 | 102.6 |
| S2-C3-C4 | 119.1 |
| S2-C3-C15 | 124.1 |
| C4-C3-C15 | 116.7 |
| C3-C4-C5 | 121.6 |
| C4-C5-C6 | 123.3 |
| C5-C6-Si7 | 122.1 |
| C5-C6-C11 | 114.6 |
| Si7-C6-C11 | 123.3 |
| C6-Si7-C8 | 108.6 |
| C6-Si7-C9 | 109.1 |
| C6-Si7-C10 | 108.7 |
| C8-Si7-C9 | 110.1 |
| C8-Si7-C10 | 110.2 |

C[Si](C)(C)c1cccc(/C=C/OC(F)(F)F)c1:

| bond | length (Å) |
| --- | --- |
| C1-Si2 | 1.867 |
| Si2-C3 | 1.868 |
| Si2-C4 | 1.868 |
| Si2-C5 | 1.876 |
| C5:C6 | 1.403 |
| C6:C7 | 1.388 |
| C7:C8 | 1.390 |
| C8:C9 | 1.395 |
| C9-C10 | 1.466 |
| C10=C11 | 1.329 |
| C11-O12 | 1.388 |
| O12-C13 | 1.346 |
| C13-F14 | 1.336 |
| C13-F15 | 1.317 |
| C13-F16 | 1.334 |
| C9:C17 | 1.401 |
| C17:C5 | 1.395 |

| angle | value (degrees) |
| --- | --- |
| C1-Si2-C3 | 110.2 |
| C1-Si2-C4 | 110.1 |
| C1-Si2-C5 | 109.4 |
| C3-Si2-C4 | 109.4 |
| C3-Si2-C5 | 108.8 |
| C4-Si2-C5 | 108.9 |
| Si2-C5-C6 | 120.2 |
| Si2-C5-C17 | 122.0 |
| C6-C5-C17 | 117.9 |
| C5-C6-C7 | 121.0 |
| C6-C7-C8 | 120.0 |
| C7-C8-C9 | 120.6 |
| C8-C9-C10 | 118.9 |
| C8-C9-C17 | 118.5 |

C=CCC(=O)c1ccco1:

| bond | length (Å) |
| --- | --- |
| C1=C2 | 1.331 |
| C2-C3 | 1.493 |
| C3-C4 | 1.514 |
| C4=O5 | 1.214 |
| C4-C6 | 1.468 |
| C6:C7 | 1.362 |
| C7:C8 | 1.424 |
| C8:C9 | 1.359 |
| C9:O10 | 1.353 |
| O10:C6 | 1.366 |

| angle | value (degrees) |
| --- | --- |
| C1-C2-C3 | 123.5 |
| C2-C3-C4 | 112.8 |
| C3-C4-O5 | 123.1 |
| C3-C4-C6 | 116.9 |
| O5-C4-C6 | 119.9 |
| C4-C6-C7 | 131.4 |
| C4-C6-O10 | 118.4 |
| C7-C6-O10 | 110.2 |
| C6-C7-C8 | 106.2 |
| C7-C8-C9 | 106.0 |
| C8-C9-O10 | 110.9 |
| C9-O10-C6 | 106.6 |

Cc1conc1/N=C(/[C@H]1Oc2nnncc2[C@H]1O)S(N)(=O)=O:

| bond | length (Å) |
| --- | --- |
| C1-C2 | 1.489 |
| C2:C3 | 1.353 |
| C3:O4 | 1.346 |
| O4:N5 | 1.384 |
| N5:C6 | 1.311 |
| C6-N7 | 1.393 |
| N7=C8 | 1.262 |
| C8-C9 | 1.515 |
| C9-O10 | 1.434 |
| O10-C11 | 1.348 |
| C11:N12 | 1.311 |
| N12:N13 | 1.344 |
| N13:N14 | 1.309 |
| N14:C15 | 1.354 |
| C15:C16 | 1.364 |
| C16-C17 | 1.496 |
| C17-O18 | 1.400 |
| C8-S19 | 1.819 |
| S19-N20 | 1.612 |
| S19=O21 | 1.435 |
| S19=O22 | 1.418 |
| C6:C2 | 1.422 |
| C17-C9 | 1.569 |
| C16:C11 | 1.385 |

| angle | value (degrees) |
| --- | --- |
| C1-C2-C3 | 131.0 |
| C1-C2-C6 | 127.1 |
| C3-C2-C6 | 101.9 |
| C2-C3-O4 | 111.5 |
| C3-O4-N5 | 108.4 |
| O4-N5-C6 | 105.4 |
| N5-C6-N7 | 122.1 |
| N5-C6-C2 | 112.9 |
| N7-C6-C2 | 124.8 |
| C6-N7-C8 | 123.2 |
| N7-C8-C9 | 120.0 |
| N7-C8-S19 | 125.6 |
| C9-C8-S19 | 114.4 |
| C8-C9-O10 | 109.4 |

Cc1conc1/N=C(\[C@H]1Oc2nnncc2[C@H]1O)S(N)(=O)=O:

| bond | length (Å) |
| --- | --- |
| C1-C2 | 1.488 |
| C2:C3 | 1.355 |
| C3:O4 | 1.345 |
| O4:N5 | 1.385 |
| N5:C6 | 1.312 |
| C6-N7 | 1.398 |
| N7=C8 | 1.265 |
| C8-C9 | 1.506 |
| C9-O10 | 1.440 |
| O10-C11 | 1.346 |
| C11:N12 | 1.313 |
| N12:N13 | 1.342 |
| N13:N14 | 1.310 |
| N14:C15 | 1.352 |
| C15:C16 | 1.367 |
| C16-C17 | 1.502 |
| C17-O18 | 1.406 |
| C8-S19 | 1.807 |
| S19-N20 | 1.619 |
| S19=O21 | 1.426 |
| S19=O22 | 1.419 |
| C6:C2 | 1.421 |
| C17-C9 | 1.573 |
| C16:C11 | 1.385 |

| angle | value (degrees) |
| --- | --- |
| C1-C2-C3 | 130.7 |
| C1-C2-C6 | 127.5 |
| C3-C2-C6 | 101.8 |
| C2-C3-O4 | 111.7 |
| C3-O4-N5 | 108.0 |
| O4-N5-C6 | 105.6 |
| N5-C6-N7 | 118.9 |
| N5-C6-C2 | 112.8 |
| N7-C6-C2 | 128.1 |
| C6-N7-C8 | 120.1 |
| N7-C8-C9 | 129.5 |
| N7-C8-S19 | 116.0 |
| C9-C8-S19 | 114.3 |
| C8-C9-O10 | 109.9 |

Cc1conc1/N=C(\[C@H]1Oc2nnncc2[C@@H]1O)S(N)(=O)=O:

| bond | length (Å) |
| --- | --- |
| C1-C2 | 1.489 |
| C2:C3 | 1.353 |
| C3:O4 | 1.348 |
| O4:N5 | 1.381 |
| N5:C6 | 1.316 |
| C6-N7 | 1.391 |
| N7=C8 | 1.269 |
| C8-C9 | 1.506 |
| C9-O10 | 1.445 |
| O10-C11 | 1.352 |
| C11:N12 | 1.309 |
| N12:N13 | 1.344 |
| N13:N14 | 1.308 |
| N14:C15 | 1.353 |
| C15:C16 | 1.366 |
| C16-C17 | 1.496 |
| C17-O18 | 1.399 |
| C8-S19 | 1.808 |
| S19-N20 | 1.615 |
| S19=O21 | 1.427 |
| S19=O22 | 1.417 |
| C6:C2 | 1.425 |
| C17-C9 | 1.572 |
| C16:C11 | 1.381 |

| angle | value (degrees) |
| --- | --- |
| C1-C2-C3 | 130.7 |
| C1-C2-C6 | 127.0 |
| C3-C2-C6 | 102.3 |
| C2-C3-O4 | 111.3 |
| C3-O4-N5 | 108.5 |
| O4-N5-C6 | 105.7 |
| N5-C6-N7 | 123.5 |
| N5-C6-C2 | 112.3 |
| N7-C6-C2 | 124.0 |
| C6-N7-C8 | 122.0 |
| N7-C8-C9 | 127.6 |
| N7-C8-S19 | 115.8 |
| C9-C8-S19 | 116.4 |
| C8-C9-O10 | 109.1 |